## Enthalpies of homolysis (computed, gas phase, 298.15 K, ±3 kJ/mol)

### CP(C)C[Si](C)(C)c1cnc2ccc3c(CO)nsc3c2c1

bond: radicals formed | enthalpy of homolysis (kJ/mol)
- C-P: [CH3] (methyl radical) + C[P]C[Si](C)(C)c1cnc2ccc3c(CO)nsc3c2c1 | 305
- C-P: C[P]C + [CH2][Si](C)(C)c1cnc2ccc3c(CO)nsc3c2c1 | 309
- C-Si: [CH2]P(C)C + C[Si](C)c1cnc2ccc3c(CO)nsc3c2c1 | 364
- C-Si: C[Si](CP(C)C)c1cnc2ccc3c(CO)nsc3c2c1 + [CH3] (methyl radical) | 379
- C-Si: C[Si](C)CP(C)C + OCc1nsc2c1ccc1nc[c]cc12 | 442
- C-C: CP(C)C[Si](C)(C)c1cnc2ccc3[c]nsc3c2c1 + [CH2]O | 416
- C-O: [CH2]c1nsc2c1ccc1ncc([Si](C)(C)CP(C)C)cc12 + [OH] (hydroxyl radical) | 345
- C-H: [CH2]P(C)C[Si](C)(C)c1cnc2ccc3c(CO)nsc3c2c1 + [H] (hydrogen atom) | 410
- C-H: CP(C)[CH][Si](C)(C)c1cnc2ccc3c(CO)nsc3c2c1 + [H] (hydrogen atom) | 385
- C-H: [CH2][Si](C)(CP(C)C)c1cnc2ccc3c(CO)nsc3c2c1 + [H] (hydrogen atom) | 422
- C-H: CP(C)C[Si](C)(C)c1[c]nc2ccc3c(CO)nsc3c2c1 + [H] (hydrogen atom) | 441
- C-H: CP(C)C[Si](C)(C)c1cnc2[c]cc3c(CO)nsc3c2c1 + [H] (hydrogen atom) | 483
- C-H: CP(C)C[Si](C)(C)c1cnc2c[c]c3c(CO)nsc3c2c1 + [H] (hydrogen atom) | 473
- C-H: CP(C)C[Si](C)(C)c1cnc2ccc3c([CH]O)nsc3c2c1 + [H] (hydrogen atom) | 333
- O-H: CP(C)C[Si](C)(C)c1cnc2ccc3c(C[O])nsc3c2c1 + [H] (hydrogen atom) | 447
- C-H: CP(C)C[Si](C)(C)c1[c]c2c(ccc3c(CO)nsc32)nc1 + [H] (hydrogen atom) | 460

### O=CCC(=O)Nc1cccc(C(F)(F)F)c1

- C-C: [CH]=O (formyl radical) + [CH2]C(=O)Nc1cccc(C(F)(F)F)c1 | 336
- C-C: [CH2]C=O + O=[C]Nc1cccc(C(F)(F)F)c1 | 341
- C-N: O=[C]CC=O + [NH]c1cccc(C(F)(F)F)c1 | 365
- C-N: [NH]C(=O)CC=O + FC(F)(F)c1c[c]ccc1 | 473
- C-C: O=CCC(=O)Nc1c[c]ccc1 + F[C](F)F | 462
- C-F: O=CCC(=O)Nc1cccc([C](F)F)c1 + [F] (fluorine atom) | 501
- C-H: O=[C]CC(=O)Nc1cccc(C(F)(F)F)c1 + [H] (hydrogen atom) | 380
- C-H: O=C[CH]C(=O)Nc1cccc(C(F)(F)F)c1 + [H] (hydrogen atom) | 375
- N-H: O=CCC(=O)[N]c1cccc(C(F)(F)F)c1 + [H] (hydrogen atom) | 419
- C-H: O=CCC(=O)Nc1[c]ccc(C(F)(F)F)c1 + [H] (hydrogen atom) | 475
- C-H: O=CCC(=O)Nc1c[c]cc(C(F)(F)F)c1 + [H] (hydrogen atom) | 474
- C-H: O=CCC(=O)Nc1cc[c]c(C(F)(F)F)c1 + [H] (hydrogen atom) | 480
- C-H: O=CCC(=O)Nc1[c]c(C(F)(F)F)ccc1 + [H] (hydrogen atom) | 479